## Calculated conformers (isolated molecules, atoms numbered as in the SMILES, hydrogens last, ±0.1 kcal/mol)

### O=Cc1nncs1

conformer: shape | relative energy (kcal/mol)
1: O1-C2-C3-N4 180° | 0.00
2: O1-C2-C3-N4 0° | 5.23

### N#CCCN

1: C2-C3-C4-N5 59°; C3-C4-N5-H10 -59° | 0.00
2: C2-C3-C4-N5 -179°; C3-C4-N5-H10 171° | 0.60
3: C2-C3-C4-N5 -180°; C3-C4-N5-H10 -59° | 0.87
4: C2-C3-C4-N5 -64°; C3-C4-N5-H10 167° | 1.56

### CC(=O)OCNC(=O)CC=[N+]=[N-]

1: C1-C2-O4-C5 178°; C2-O4-C5-N6 68°; O4-C5-N6-C7 90°; C5-N6-C7-O8 8°; N6-C7-C9-C10 -158° | 0.00
2: C1-C2-O4-C5 -180°; C2-O4-C5-N6 68°; O4-C5-N6-C7 91°; C5-N6-C7-O8 6°; N6-C7-C9-C10 172° | 0.14
3: C1-C2-O4-C5 178°; C2-O4-C5-N6 68°; O4-C5-N6-C7 93°; C5-N6-C7-O8 6°; N6-C7-C9-C10 176° | 0.15
4: C1-C2-O4-C5 -180°; C2-O4-C5-N6 72°; O4-C5-N6-C7 76°; C5-N6-C7-O8 -169°; N6-C7-C9-C10 -178° | 1.99
5: C1-C2-O4-C5 178°; C2-O4-C5-N6 -179°; O4-C5-N6-C7 84°; C5-N6-C7-O8 8°; N6-C7-C9-C10 -179° | 3.07

### Cc1oc(CCO)c(S)c1N(C)C

1: O3-C4-C5-C6 66°; C4-C5-C6-O7 -69°; C5-C6-O7-H21 49°; C4-C8-S9-H22 -148°; C8-C10-N11-C12 -150° | 0.00
2: O3-C4-C5-C6 52°; C4-C5-C6-O7 -71°; C5-C6-O7-H21 55°; C4-C8-S9-H22 146°; C8-C10-N11-C12 -78° | 0.01
3: O3-C4-C5-C6 69°; C4-C5-C6-O7 -68°; C5-C6-O7-H21 49°; C4-C8-S9-H22 -145°; C8-C10-N11-C12 79° | 0.09
4: O3-C4-C5-C6 -88°; C4-C5-C6-O7 -62°; C5-C6-O7-H21 63°; C4-C8-S9-H22 -13°; C8-C10-N11-C12 78° | 1.32
5: O3-C4-C5-C6 -63°; C4-C5-C6-O7 178°; C5-C6-O7-H21 66°; C4-C8-S9-H22 -143°; C8-C10-N11-C12 77° | 1.33

### CC(=O)Nc1csc(Cl)n1

1: C1-C2-N4-C5 -179°; C2-N4-C5-C6 0° | 0.00
2: C1-C2-N4-C5 0°; C2-N4-C5-C6 0° | 4.87
3: C1-C2-N4-C5 -1°; C2-N4-C5-C6 -179° | 5.59

### C#C[C@@H]1NC(=O)[C@H]1C(=O)O

1: C5-C7-C8-O9 82°; C7-C8-O10-H15 176° | 0.00
2: C5-C7-C8-O9 -118°; C7-C8-O10-H15 -177° | 1.25
3: C5-C7-C8-O9 136°; C7-C8-O10-H15 11°; hydrogen bond O10-H···O6 2.12 Å | 1.29